## Calculated geometry and vibrations (isolated molecules, Å, at the energy minimum)

### CN[C@@H]1C[C@@H]([C@H](O)[C@H]2CCCC[C@@H]2N(C)C)SCO1, C14H28N2O2S

47
CN[C@@H]1C[C@@H]([C@H](O)[C@H]2CCCC[C@@H]2N(C)C)SCO1
H 0.332 -0.270 5.195
H 1.986 -0.420 3.379
C 0.760 1.442 -2.351
H 1.982 0.083 -5.412
C 1.082 0.999 2.051
H -0.681 -0.057 -2.846
C -1.083 -0.222 2.044
C 0.095 0.151 4.217
H -1.733 -2.958 1.855
H -0.468 1.072 4.397
C 0.289 0.277 -3.209
H -3.672 0.151 2.036
H -0.257 -1.769 3.307
H 2.907 0.167 -3.270
O -1.147 1.327 -0.275
C 1.373 0.483 3.458
N 0.095 0.664 -4.577
H -1.520 0.769 2.210
S 2.543 -0.091 -0.903
H -0.336 -0.512 -0.729
C -0.778 -0.814 3.422
N -2.080 -0.944 1.239
H 1.963 1.217 4.011
H 0.563 1.961 2.101
H -2.434 -2.738 0.245
H 0.993 1.191 -6.374
H -1.916 0.807 -0.004
C 1.107 1.041 -0.920
C -1.720 -2.325 0.957
H 2.029 1.169 1.538
H -3.494 -1.458 2.761
C 0.224 0.002 1.268
H 3.027 -1.517 -2.728
C -3.408 -0.886 1.829
C 2.447 -0.601 -2.648
H 1.407 1.940 -0.383
H -4.131 -1.291 1.121
H -0.051 2.167 -2.324
C 1.293 0.931 -5.361
H 1.625 1.933 -2.799
H -0.455 -0.046 -5.039
H 1.826 1.788 -4.951
H 0.778 -0.941 1.233
H -1.703 -1.013 3.965
O 1.140 -0.884 -3.057
H -0.729 -2.378 0.512
C -0.070 0.402 -0.190

Vibrational wavenumbers, cm⁻¹: 36, 41, 62, 68, 104, 110, 118, 132, 146, 167, 205, 228, 238, 253, 263, 273, 281, 297, 323, 332, 333, 362, 400, 406, 425, 442, 446, 476, 491, 526, 573, 607, 630, 652, 705, 730, 750, 759, 795, 814, 827, 854, 883, 902, 929, 958, 969, 978, 992, 996, 1015, 1064, 1069, 1072, 1077, 1087, 1092, 1102, 1110, 1118, 1126, 1144, 1156, 1159, 1174, 1197, 1211, 1223, 1225, 1244, 1265, 1273, 1274, 1290, 1293, 1309, 1322, 1327, 1340, 1342, 1354, 1364, 1374, 1380, 1390, 1391, 1399, 1413, 1422, 1432, 1440, 1446, 1460, 1475, 1480, 1490, 1491, 1493, 1496, 1502, 1506, 1509, 1512, 1515, 1518, 1528, 1541, 2971, 2974, 3008, 3009, 3017, 3018, 3022, 3025, 3028, 3035, 3053, 3068, 3068, 3074, 3075, 3078, 3080, 3083, 3087, 3090, 3094, 3113, 3127, 3128, 3129, 3132, 3551, 3712
Zero-point energy: 266.1 kcal/mol
Entropy at 298.15 K (vibrations below 60 cm^-1 counted as 60): 600.4 J/(mol K)
Rotational constants (GHz): 0.603, 0.204, 0.177

### CN[C@@H]1C[C@H]([C@@H](O)[C@@H]2CCCC[C@H]2N(C)C)SCO1, C14H28N2O2S

47
CN[C@@H]1C[C@H]([C@@H](O)[C@@H]2CCCC[C@H]2N(C)C)SCO1
H 0.628 1.671 4.276
C 2.427 1.120 3.218
C 0.871 0.234 -3.720
H -1.524 -0.425 4.204
H -1.879 -0.652 -2.134
C 2.926 0.963 1.787
C -1.854 0.563 3.886
C -1.206 -2.775 -5.514
H 1.727 -0.443 -3.623
H 0.583 1.611 0.591
H -1.527 1.295 4.636
H -2.878 2.181 2.095
H -2.944 0.572 3.867
H -1.424 2.374 1.117
H 0.916 2.601 2.811
H 3.941 0.562 1.783
H 0.973 -1.187 -1.193
C 0.568 0.588 0.986
H 0.362 -2.244 -3.456
H 2.973 1.948 1.315
H 0.269 -0.368 2.858
N -1.559 -2.371 -4.159
C 0.978 1.600 3.245
O -0.746 -1.454 0.750
H 3.065 1.812 3.769
C 2.007 0.069 0.959
H -2.007 -3.386 -5.922
C -0.549 -1.630 -3.488
C 0.099 0.634 2.448
S 0.560 0.992 -2.105
H -1.017 -1.935 -6.185
H -1.327 0.374 0.008
H -1.451 2.962 2.789
C -0.414 -0.219 0.128
H 1.124 1.042 -4.402
H -1.246 -2.203 -1.561
C -1.789 2.160 2.119
H -0.306 -3.388 -5.472
H 2.023 -0.954 1.347
H 2.489 0.155 3.731
C 0.086 -0.553 -1.272
N -1.352 0.841 2.551
H 2.370 0.038 -0.068
H -1.328 -1.205 1.476
H -2.421 -1.842 -4.158
C -0.986 -1.280 -2.077
O -0.233 -0.444 -4.240

Vibrational wavenumbers, cm⁻¹: 35, 41, 63, 92, 99, 105, 118, 134, 148, 162, 169, 204, 239, 248, 252, 264, 284, 290, 295, 325, 334, 340, 384, 407, 440, 444, 461, 472, 493, 517, 541, 550, 578, 614, 710, 723, 746, 753, 796, 828, 847, 856, 884, 904, 947, 964, 977, 994, 1019, 1022, 1053, 1068, 1072, 1076, 1078, 1090, 1098, 1100, 1109, 1117, 1124, 1145, 1151, 1164, 1178, 1195, 1199, 1215, 1227, 1244, 1265, 1273, 1285, 1292, 1303, 1309, 1311, 1325, 1338, 1338, 1347, 1363, 1372, 1378, 1380, 1389, 1397, 1404, 1414, 1424, 1437, 1445, 1460, 1474, 1475, 1480, 1490, 1491, 1493, 1496, 1498, 1505, 1509, 1512, 1515, 1528, 1536, 2967, 2972, 2976, 2997, 3000, 3011, 3017, 3018, 3021, 3024, 3027, 3029, 3033, 3043, 3068, 3073, 3075, 3078, 3081, 3090, 3092, 3114, 3117, 3126, 3127, 3127, 3534, 3762
Zero-point energy: 265.4 kcal/mol
Entropy at 298.15 K (vibrations below 60 cm^-1 counted as 60): 604.7 J/(mol K)
Rotational constants (GHz): 0.655, 0.173, 0.155

### CN[C@@H]1C[C@H]([C@@H](O)[C@H]2CCCC[C@H]2N(C)C)SCO1, C14H28N2O2S

47
CN[C@@H]1C[C@H]([C@@H](O)[C@H]2CCCC[C@H]2N(C)C)SCO1
C -0.262 0.097 0.986
H -0.100 1.838 -0.292
C 1.043 0.207 1.782
C -3.779 1.283 1.845
N 2.372 -3.016 -2.461
H -2.400 -1.484 0.622
H 0.446 3.336 3.103
H 3.176 -1.317 -1.651
H 0.158 -1.433 -2.119
O -1.351 0.454 -1.162
C 1.039 -1.189 -1.529
H -4.084 -0.992 0.728
H 3.383 0.696 -2.693
C -0.192 0.752 -0.407
H 0.372 -3.584 -2.744
C 0.245 2.281 2.910
H 1.921 0.585 -0.679
C -1.403 0.686 1.849
C 1.016 0.303 -1.223
H 2.308 1.693 2.702
H -1.875 2.528 2.872
S 1.050 1.245 -2.780
C -1.105 2.143 2.206
H -1.129 2.758 1.303
H 1.008 -1.767 -0.602
C -3.107 -0.892 1.196
H 1.565 -4.617 -3.509
O 2.439 -0.932 -3.523
H 1.859 -0.273 1.241
C 1.386 1.652 2.121
H -2.098 0.629 -0.561
N -2.720 0.516 1.200
H -3.165 -1.298 2.216
C 2.561 0.458 -3.379
H 1.167 -3.048 -4.233
H -3.621 2.349 1.717
C 2.308 -1.604 -2.261
H 3.271 -3.238 -2.866
H -4.726 1.026 1.375
H 1.565 2.223 1.206
C 1.312 -3.582 -3.291
H -0.464 -0.963 0.824
H 2.775 0.874 -4.359
H -1.410 0.119 2.798
H -3.857 1.061 2.919
H 0.181 1.789 3.885
H 0.923 -0.353 2.714

Vibrational wavenumbers, cm⁻¹: 27, 40, 62, 83, 87, 102, 121, 134, 144, 168, 199, 218, 232, 250, 268, 286, 303, 313, 336, 358, 362, 379, 391, 395, 425, 450, 454, 482, 520, 533, 570, 589, 638, 706, 724, 748, 767, 775, 802, 830, 854, 864, 901, 920, 932, 950, 956, 989, 1002, 1009, 1028, 1060, 1061, 1063, 1072, 1076, 1091, 1092, 1115, 1125, 1133, 1148, 1163, 1171, 1179, 1199, 1204, 1214, 1236, 1253, 1271, 1274, 1283, 1286, 1294, 1302, 1311, 1327, 1338, 1348, 1355, 1363, 1376, 1384, 1388, 1392, 1394, 1410, 1417, 1423, 1444, 1460, 1470, 1477, 1481, 1492, 1495, 1497, 1500, 1502, 1504, 1509, 1513, 1516, 1516, 1528, 1537, 2893, 2955, 2963, 2972, 2987, 2994, 3019, 3021, 3027, 3033, 3035, 3043, 3044, 3065, 3077, 3081, 3084, 3096, 3099, 3103, 3104, 3121, 3128, 3133, 3147, 3150, 3528, 3544
Zero-point energy: 266.1 kcal/mol
Entropy at 298.15 K (vibrations below 60 cm^-1 counted as 60): 597.7 J/(mol K)
Rotational constants (GHz): 0.555, 0.195, 0.180

### C(#C[C@@]12CCCC[C@H]1C[C@@H]1CCCN[C@H]1CCC2)[C@H]1CCNC1, C21H34N2

57
C(#C[C@@]12CCCC[C@H]1C[C@@H]1CCCN[C@H]1CCC2)[C@H]1CCNC1
N -3.182 -1.026 3.234
H -0.265 3.821 -0.869
C 2.469 2.730 0.929
H 0.465 -4.508 0.962
C 0.786 -1.880 -1.906
C -0.957 1.081 1.302
H 2.934 -0.714 -0.511
C 0.187 -3.662 0.331
H 3.337 2.695 -1.030
C 1.872 1.088 -0.909
C 0.471 1.789 -0.852
C 0.117 -4.090 -1.122
H 1.998 -0.122 0.839
C 0.696 3.314 -0.777
C 2.975 1.975 -0.292
C 1.406 3.752 0.505
H -3.179 1.874 3.463
C -4.076 0.024 2.748
H -0.363 -3.227 -2.898
H 1.867 4.727 0.334
C -0.761 0.108 -2.509
H 2.034 2.019 1.633
C -0.308 1.393 0.330
H -3.398 1.826 1.715
H 2.108 0.986 -1.969
H 1.774 -2.284 -2.193
H 3.828 1.345 -0.032
C 0.895 -1.364 -0.471
C 1.191 -2.528 0.479
H -1.175 -1.501 2.759
H -4.518 -0.230 1.776
H 1.254 -0.244 -3.232
H -0.081 -0.967 -0.196
H -0.643 -4.858 -1.265
C 1.959 -0.292 -0.242
H -0.803 -3.321 0.644
C 0.381 -0.826 -2.937
H 0.081 -1.369 -3.838
H -1.459 0.207 -3.342
H -1.162 0.807 3.360
C -1.724 0.606 2.448
H -3.604 -1.942 3.162
H -4.883 0.203 3.456
C -3.141 1.230 2.588
H -1.334 -0.348 -1.701
H 0.675 3.880 1.303
C -2.005 -0.904 2.384
H -1.259 2.131 -2.050
H -2.198 -1.187 1.340
H 1.287 3.595 -1.653
N -0.230 -2.936 -1.938
H 2.199 -2.908 0.271
H 0.228 1.956 -2.963
H 3.292 3.224 1.446
H 1.201 -2.158 1.507
H 1.089 -4.521 -1.412
C -0.349 1.531 -2.135

Vibrational wavenumbers, cm⁻¹: 18, 28, 40, 52, 72, 90, 117, 129, 137, 157, 191, 208, 216, 238, 248, 284, 301, 308, 325, 352, 356, 370, 401, 417, 440, 450, 461, 488, 504, 515, 524, 549, 581, 599, 616, 620, 636, 676, 768, 773, 780, 803, 820, 841, 861, 876, 881, 888, 894, 897, 919, 934, 948, 949, 952, 975, 980, 1001, 1005, 1016, 1027, 1034, 1053, 1071, 1082, 1085, 1092, 1098, 1103, 1119, 1127, 1133, 1136, 1143, 1144, 1150, 1167, 1186, 1189, 1195, 1207, 1209, 1220, 1225, 1246, 1252, 1258, 1280, 1282, 1291, 1294, 1298, 1314, 1319, 1323, 1332, 1335, 1345, 1350, 1354, 1359, 1362, 1366, 1377, 1378, 1379, 1386, 1391, 1394, 1399, 1400, 1403, 1406, 1430, 1438, 1471, 1477, 1481, 1487, 1489, 1493, 1494, 1501, 1505, 1506, 1509, 1512, 1515, 1520, 1531, 2294, 2892, 2927, 2959, 2970, 2997, 3002, 3004, 3020, 3023, 3031, 3034, 3036, 3041, 3042, 3046, 3056, 3058, 3062, 3064, 3072, 3075, 3077, 3078, 3082, 3084, 3085, 3093, 3095, 3097, 3099, 3100, 3132, 3516, 3539
Zero-point energy: 329.8 kcal/mol
Entropy at 298.15 K (vibrations below 60 cm^-1 counted as 60): 623.8 J/(mol K)
Rotational constants (GHz): 0.263, 0.247, 0.162